**Conformers (computed, isolated molecules, atoms numbered as in the SMILES, hydrogens last, from a machine-learned potential, ±0.4 kJ/mol)**

CO[C@H]1CCC=C1N(C)C

conformer: shape | energy above the lowest (kJ/mol)
- 1: C1-O2-C3-C4 -66°; C6-C7-N8-C9 -11° | 0.0
- 2: C1-O2-C3-C4 83°; C6-C7-N8-C9 8° | 2.2
- 3: C1-O2-C3-C4 -61°; C6-C7-N8-C9 147° | 2.7
- 4: C1-O2-C3-C4 74°; C6-C7-N8-C9 150° | 8.4

CO[C@H]1CCC=C1Oc1ccccc1

- 1: C1-O2-C3-C4 168°; C6-C7-O8-C9 4°; C7-O8-C9-C10 -100° | 0.0
- 2: C1-O2-C3-C4 169°; C6-C7-O8-C9 8°; C7-O8-C9-C10 -116° | 0.0
- 3: C1-O2-C3-C4 173°; C6-C7-O8-C9 -4°; C7-O8-C9-C10 -79° | 0.4
- 4: C1-O2-C3-C4 173°; C6-C7-O8-C9 -131°; C7-O8-C9-C10 28° | 1.2
- 5: C1-O2-C3-C4 83°; C6-C7-O8-C9 4°; C7-O8-C9-C10 87° | 1.5

COCC1=CCC[C@H]1[SiH3]

- 1: C1-O2-C3-C4 73°; O2-C3-C4-C5 -120° | 0.0
- 2: C1-O2-C3-C4 -67°; O2-C3-C4-C5 129° | 0.8
- 3: C1-O2-C3-C4 178°; O2-C3-C4-C5 132° | 2.1
- 4: C1-O2-C3-C4 -178°; O2-C3-C4-C5 2° | 4.5
- 5: C1-O2-C3-C4 -80°; O2-C3-C4-C5 -11° | 5.7

COCC1=CCC[C@H]1c1ccc(C(F)(F)F)cc1

- 1: C1-O2-C3-C4 171°; O2-C3-C4-C5 125°; C7-C8-C9-C10 -123°; C11-C12-C13-F14 -156° | 0.0
- 2: C1-O2-C3-C4 -67°; O2-C3-C4-C5 130°; C7-C8-C9-C10 -139°; C11-C12-C13-F14 -143° | 0.8
- 3: C1-O2-C3-C4 -68°; O2-C3-C4-C5 121°; C7-C8-C9-C10 -122°; C11-C12-C13-F14 -156° | 0.9
- 4: C1-O2-C3-C4 -179°; O2-C3-C4-C5 0°; C7-C8-C9-C10 66°; C11-C12-C13-F14 -34° | 2.3
- 5: C1-O2-C3-C4 73°; O2-C3-C4-C5 -125°; C7-C8-C9-C10 -132°; C11-C12-C13-F14 26° | 3.9

COCC1=CCC[C@H]1c1cccs1

- 1: C1-O2-C3-C4 -68°; O2-C3-C4-C5 127°; C7-C8-C9-C10 -118° | 0.0
- 2: C1-O2-C3-C4 176°; O2-C3-C4-C5 130°; C7-C8-C9-C10 -116° | 0.3
- 3: C1-O2-C3-C4 -69°; O2-C3-C4-C5 117°; C7-C8-C9-C10 -127° | 1.1
- 4: C1-O2-C3-C4 -178°; O2-C3-C4-C5 0°; C7-C8-C9-C10 -108° | 2.2
- 5: C1-O2-C3-C4 170°; O2-C3-C4-C5 121°; C7-C8-C9-C10 62° | 3.3

COC[C@H]1C=CCC1

- 1: C1-O2-C3-C4 -178°; O2-C3-C4-C5 66° | 0.0
- 2: C1-O2-C3-C4 179°; O2-C3-C4-C5 177° | 0.1
- 3: C1-O2-C3-C4 178°; O2-C3-C4-C5 -180° | 0.5
- 4: C1-O2-C3-C4 179°; O2-C3-C4-C5 -58° | 3.5
- 5: C1-O2-C3-C4 -77°; O2-C3-C4-C5 -178° | 4.4